Conformers, calculated (isolated molecules, atoms numbered as in the SMILES, hydrogens last, from a machine-learned potential, ±0.004 eV)

CCc1cc(C)c2cnc(Cc3onnc3CCO)cc2c1NN

conformer	shape	ΔE (eV)
1	C1-C2-C3-C4 -101°; N9-C10-C11-C12 64°; C10-C11-C12-O13 65°; N15-C16-C17-C18 -102°; C16-C17-C18-O19 -72°; hydrogen bond O19-H···N9 1.90 Å	0.000
2	C1-C2-C3-C4 102°; N9-C10-C11-C12 -97°; C10-C11-C12-O13 -141°; N15-C16-C17-C18 -100°; C16-C17-C18-O19 -55°; hydrogen bond O19-H···N9 1.96 Å	0.132
3	C1-C2-C3-C4 89°; N9-C10-C11-C12 70°; C10-C11-C12-O13 88°; N15-C16-C17-C18 33°; C16-C17-C18-O19 -69°; hydrogen bond O19-H···N15 2.14 Å	0.240
4	C1-C2-C3-C4 -93°; N9-C10-C11-C12 -77°; C10-C11-C12-O13 -179°; N15-C16-C17-C18 -81°; C16-C17-C18-O19 -175°	0.280
5	C1-C2-C3-C4 -94°; N9-C10-C11-C12 -118°; C10-C11-C12-O13 -120°; N15-C16-C17-C18 92°; C16-C17-C18-O19 -59°	0.306

CCc1cc(C)cc([P@](C)[C@H](CO)OC)c1

conformer	shape	ΔE (eV)
1	C1-C2-C3-C4 -90°; C7-C8-P9-C10 -15°; C8-P9-C11-C12 -168°; P9-C11-C12-O13 178°; C11-C12-O13-H33 48°; hydrogen bond O13-H···O14 2.21 Å	0.000
2	C1-C2-C3-C4 -93°; C7-C8-P9-C10 177°; C8-P9-C11-C12 34°; P9-C11-C12-O13 174°; C11-C12-O13-H33 54°	0.001
3	C1-C2-C3-C4 -90°; C7-C8-P9-C10 11°; C8-P9-C11-C12 -177°; P9-C11-C12-O13 63°; C11-C12-O13-H33 -53°	0.051
4	C1-C2-C3-C4 163°; C7-C8-P9-C10 8°; C8-P9-C11-C12 -178°; P9-C11-C12-O13 -70°; C11-C12-O13-H33 -52°	0.063
5	C1-C2-C3-C4 -2°; C7-C8-P9-C10 39°; C8-P9-C11-C12 -72°; P9-C11-C12-O13 -177°; C11-C12-O13-H33 59°	0.102

CCc1cc(C)oc1C[C@H]1CCOC1

conformer	shape	ΔE (eV)
1	C1-C2-C3-C4 -68°; O7-C8-C9-C10 64°; C8-C9-C10-C11 60°	0.000
2	C1-C2-C3-C4 -70°; O7-C8-C9-C10 -75°; C8-C9-C10-C11 -177°	0.003
3	C1-C2-C3-C4 -66°; O7-C8-C9-C10 -64°; C8-C9-C10-C11 -175°	0.032
4	C1-C2-C3-C4 -64°; O7-C8-C9-C10 -92°; C8-C9-C10-C11 62°	0.045

CCc1cc(/C=C/[C@H]2CO2)cc(OC(=O)c2cc[nH]n2)c1

conformer	shape	ΔE (eV)
1	C1-C2-C3-C4 -90°; C4-C5-C6-C7 -168°; C6-C7-C8-C9 -69°; C11-C12-O13-C14 -57°; C12-O13-C14-O15 -1°	0.000
2	C1-C2-C3-C4 88°; C4-C5-C6-C7 170°; C6-C7-C8-C9 -69°; C11-C12-O13-C14 79°; C12-O13-C14-O15 1°	0.007
3	C1-C2-C3-C4 -94°; C4-C5-C6-C7 -11°; C6-C7-C8-C9 -70°; C11-C12-O13-C14 -122°; C12-O13-C14-O15 0°	0.011
4	C1-C2-C3-C4 -96°; C4-C5-C6-C7 -9°; C6-C7-C8-C9 -69°; C11-C12-O13-C14 125°; C12-O13-C14-O15 -1°	0.028
5	C1-C2-C3-C4 179°; C4-C5-C6-C7 165°; C6-C7-C8-C9 -70°; C11-C12-O13-C14 59°; C12-O13-C14-O15 0°	0.029

CCc1cc(/C=C\[C@H]2CO2)cc(OC(=O)c2cc[nH]n2)c1

conformer	shape	ΔE (eV)
1	C1-C2-C3-C4 -95°; C4-C5-C6-C7 -143°; C6-C7-C8-C9 168°; C11-C12-O13-C14 -60°; C12-O13-C14-O15 0°	0.000
2	C1-C2-C3-C4 -86°; C4-C5-C6-C7 40°; C6-C7-C8-C9 175°; C11-C12-O13-C14 61°; C12-O13-C14-O15 0°	0.027
3	C1-C2-C3-C4 -93°; C4-C5-C6-C7 -142°; C6-C7-C8-C9 167°; C11-C12-O13-C14 -63°; C12-O13-C14-O15 -1°	0.030
4	C1-C2-C3-C4 -84°; C4-C5-C6-C7 44°; C6-C7-C8-C9 167°; C11-C12-O13-C14 -71°; C12-O13-C14-O15 -1°	0.030
5	C1-C2-C3-C4 -156°; C4-C5-C6-C7 -148°; C6-C7-C8-C9 56°; C11-C12-O13-C14 -60°; C12-O13-C14-O15 -1°	0.047

CCc1cc(/C=N/O)c([P@](C)CC(C)C)[nH]1

conformer	shape	ΔE (eV)
1	C1-C2-C3-C4 -113°; C4-C5-C6-N7 0°; C6-N7-O8-H24 180°; C5-C9-P10-C11 -132°; C9-P10-C12-C13 -64°	0.000
2	C1-C2-C3-C4 109°; C4-C5-C6-N7 2°; C6-N7-O8-H24 -180°; C5-C9-P10-C11 -140°; C9-P10-C12-C13 -65°	0.003
3	C1-C2-C3-C4 1°; C4-C5-C6-N7 0°; C6-N7-O8-H24 -180°; C5-C9-P10-C11 -124°; C9-P10-C12-C13 179°	0.041
4	C1-C2-C3-C4 -114°; C4-C5-C6-N7 0°; C6-N7-O8-H24 180°; C5-C9-P10-C11 -131°; C9-P10-C12-C13 175°	0.045
5	C1-C2-C3-C4 -104°; C4-C5-C6-N7 -3°; C6-N7-O8-H24 180°; C5-C9-P10-C11 55°; C9-P10-C12-C13 -82°	0.072